Computed bond dissociation enthalpies of O=CNCN(c1nnn[nH]1)c1onc(C(F)(F)C=O)c1O (gas phase, 298.15 K, ±0.7 kcal/mol):

bond	radicals formed	bond dissociation enthalpy (kcal/mol)
C-N	[CH2]NC=O + O=CC(F)(F)c1noc([N]c2nnn[nH]2)c1O	57.4
C-C	O=CNCN(c1nnn[nH]1)c1onc([C](F)F)c1O + formyl radical, [CH]=O	75.4
O-H	[O]c1c(C(F)(F)C=O)noc1N(CNC=O)c1nnn[nH]1 + hydrogen atom, [H]	82.7
C-H	O=[C]C(F)(F)c1noc(N(CNC=O)c2nnn[nH]2)c1O + hydrogen atom, [H]	91.3
C-N	O=CNC[N]c1onc(C(F)(F)C=O)c1O + [c]1nnn[nH]1	95.0
C-C	O=CNCN(c1nnn[nH]1)c1on[c]c1O + O=C[C](F)F	97.0
C-H	O=[C]NCN(c1nnn[nH]1)c1onc(C(F)(F)C=O)c1O + hydrogen atom, [H]	97.5
C-H	O=CN[CH]N(c1nnn[nH]1)c1onc(C(F)(F)C=O)c1O + hydrogen atom, [H]	98.9
C-F	O=CNCN(c1nnn[nH]1)c1onc([C](F)C=O)c1O + fluorine atom, [F]	99.3
N-H	O=CNCN(C1=NN=N[N]1)c1onc(C(F)(F)C=O)c1O + hydrogen atom, [H]	100.3
C-N	[NH]C=O + [CH2]N(c1nnn[nH]1)c1onc(C(F)(F)C=O)c1O	101.4
C-N	formyl radical, [CH]=O + [NH]CN(c1nnn[nH]1)c1onc(C(F)(F)C=O)c1O	103.5
C-N	O=CNC[N]c1nnn[nH]1 + O=CC(F)(F)c1no[c]c1O	106.5
N-H	O=C[N]CN(c1nnn[nH]1)c1onc(C(F)(F)C=O)c1O + hydrogen atom, [H]	114.9
C-O	O=CNCN(c1nnn[nH]1)c1[c]c(C(F)(F)C=O)no1 + hydroxyl radical, [OH]	120.9